Reaction enthalpies from bond strengths, calculated (gas phase, 298.15 K, bond dissociation enthalpies in kJ/mol, ±1.9 kJ/mol):

Oc1ccncc1 + hydrogen sulfide (S) -> Sc1ccncc1 + water (O); broken C-O in Oc1ccncc1 470.1, S-H in hydrogen sulfide (S) 380.5; formed C-S in Sc1ccncc1 366.7, O-H in water (O) 496.4; ΔH 850.6 - 863.1 = -12.5 kJ/mol

FC(F)CSCc1ccc(C(F)(F)F)cc1 + chlorine (ClCl) -> hydrogen chloride (Cl) + FC(F)CSCc1ccc(C(F)(F)F)c(Cl)c1; broken H-C in FC(F)CSCc1ccc(C(F)(F)F)cc1 478.1, Cl-Cl in chlorine (ClCl) 242.0; formed H-Cl in hydrogen chloride (Cl) 431.1, C-Cl in FC(F)CSCc1ccc(C(F)(F)F)c(Cl)c1 398.1; ΔH 720.1 - 829.2 = -109.1 kJ/mol

NC1C=N1 + water (O) -> hydroxylamine (NO) + C1=NC1; broken N-C in NC1C=N1 395.8, O-H in water (O) 496.4; formed N-O in hydroxylamine (NO) 265.9, C-H in C1=NC1 431.9; ΔH 892.2 - 697.8 = 194.4 kJ/mol